## Enthalpies of isomers, computed (isolated molecules, 298.15 K)

### C7H9NO2 (±0.2 kcal/mol)

{"isomer": "C[C@H]1C=C[C@@H]([N+](=O)[O-])C=C1", "relative_enthalpy_kcal_per_mol": 0.0}
{"isomer": "C[C@H]1C=C[C@H]([N+](=O)[O-])C=C1", "relative_enthalpy_kcal_per_mol": 0.2}

### C15H13NO2 (±0.3 kcal/mol)

{"isomer": "O=C1OC[C@@H](c2ccccc2)[C@@H]1c1ccncc1", "relative_enthalpy_kcal_per_mol": 0.0}
{"isomer": "O=C1OC[C@@H](c2ccccc2)[C@H]1c1ccncc1", "relative_enthalpy_kcal_per_mol": 0.8}

### C9H12N2O2 (±0.6 kcal/mol)

{"isomer": "COC(=O)c1nccc(C(C)C)n1", "relative_enthalpy_kcal_per_mol": 0.0}
{"isomer": "CC(=O)Cc1ccnc(CCO)n1", "relative_enthalpy_kcal_per_mol": 1.4}
{"isomer": "CC(=O)Cc1nccc(CCO)n1", "relative_enthalpy_kcal_per_mol": 1.6}
{"isomer": "COC(=O)c1cccnc1N(C)C", "relative_enthalpy_kcal_per_mol": 7.3}
{"isomer": "COCc1nccc(CC(C)=O)n1", "relative_enthalpy_kcal_per_mol": 16.4}

### C15H26N2O5 (±0.3 kcal/mol)

{"isomer": "O=C(OCOC1(OCCCO)CC1)[C@@]12CNC[C@@H]1CCCN2", "relative_enthalpy_kcal_per_mol": 0.0}
{"isomer": "O=C(OCOC1(OCCCO)CC1)[C@@]12CNC[C@H]1CCCN2", "relative_enthalpy_kcal_per_mol": 4.9}

### C5H6N2OS (±0.4 kcal/mol)

{"isomer": "NC(=S)Nc1ccco1", "relative_enthalpy_kcal_per_mol": 0.0}
{"isomer": "CC#CNC(=S)NC=O", "relative_enthalpy_kcal_per_mol": 23.9}
{"isomer": "C#CNC(=S)N[C@@H]1CO1", "relative_enthalpy_kcal_per_mol": 61.6}

### C7H13FOS (±0.5 kcal/mol)

{"isomer": "OC[C@@H]1CC[C@H](F)[C@H](S)C1", "relative_enthalpy_kcal_per_mol": 0.0}
{"isomer": "OCC[C@@H]1CSC[C@H](F)C1", "relative_enthalpy_kcal_per_mol": 3.1}
{"isomer": "CC(C)CC(=S)OCCF", "relative_enthalpy_kcal_per_mol": 13.2}

### C18H24N2O (±0.3 kcal/mol)

{"isomer": "C#C[C@@H]1C[N@@]1[C@@H](COC)[C@H]1CCCCCc2cnccc21", "relative_enthalpy_kcal_per_mol": 0.0}
{"isomer": "C#C[C@@H]1C[N@@]1[C@@H](COC)[C@@H]1CCCCCc2cnccc21", "relative_enthalpy_kcal_per_mol": 1.0}
{"isomer": "C#C[C@@H]1C[N@@]1[C@H](COC)[C@H]1CCCCCc2cnccc21", "relative_enthalpy_kcal_per_mol": 1.6}
{"isomer": "C#C[C@@H]1C[N@@]1[C@H](COC)[C@@H]1CCCCCc2cnccc21", "relative_enthalpy_kcal_per_mol": 2.5}

### C12H15N3O2S2 (±0.3 kcal/mol)

{"isomer": "O[C@@H]([C@@H]1CCCSC1)[C@@H](c1ncno1)c1ccns1", "relative_enthalpy_kcal_per_mol": 0.0}
{"isomer": "O[C@@H]([C@H]1CCCSC1)[C@H](c1ncno1)c1ccns1", "relative_enthalpy_kcal_per_mol": 1.5}
{"isomer": "O[C@@H]([C@H]1CCCSC1)[C@@H](c1ncno1)c1ccns1", "relative_enthalpy_kcal_per_mol": 1.6}
{"isomer": "O[C@@H]([C@@H]1CCCSC1)[C@H](c1ncno1)c1ccns1", "relative_enthalpy_kcal_per_mol": 3.0}